Calculated electron affinities of radicals (isolated molecules, 298.15 K, ±2 kJ/mol)

radical,anion,electron affinity (kJ/mol)
N#C[CH]C(N)CC(F)(F)F,N#C[CH-]C(N)CC(F)(F)F,189.8
N#CCC([NH])CC(F)(F)F,N#CCC([NH-])CC(F)(F)F,176.5
[C]#CC(O)=CC(C)=O,[C-]#CC(O)=CC(C)=O,372.0
C#CC([O])=CC(C)=O,C#CC([O-])=CC(C)=O,300.8
COc1nccc([N]C(C)=O)n1,COc1nccc([N-]C(C)=O)n1,329.6
[CH2]C(=O)Nc1ccnc(OC)n1,[CH2-]C(=O)Nc1ccnc(OC)n1,224.1
[O]N=Cc1cncc2ncnnc12,[O-]N=Cc1cncc2ncnnc12,244.4
[CH2]S(=O)(=O)OCC(=O)NCC(F)(F)F,[CH2-]S(=O)(=O)OCC(=O)NCC(F)(F)F,300.7
CS(=O)(=O)O[CH]C(=O)NCC(F)(F)F,CS(=O)(=O)O[CH-]C(=O)NCC(F)(F)F,237.2
CS(=O)(=O)OCC(=O)[N]CC(F)(F)F,CS(=O)(=O)OCC(=O)[N-]CC(F)(F)F,394.0